## Computed conformers (gas phase, atoms numbered as in the SMILES, hydrogens last, ±0.1 kcal/mol)

### CC[C@@H]1NC(=O)[C@H]1C(C)(C)C

| conformer | shape | energy above the lowest (kcal/mol) |
| --- | --- | --- |
| 1 | C1-C2-C3-N4 -67°; C5-C7-C8-C9 166° | 0.00 |
| 2 | C1-C2-C3-N4 176°; C5-C7-C8-C9 168° | 0.03 |
| 3 | C1-C2-C3-N4 52°; C5-C7-C8-C9 45° | 1.02 |

### CC[C@@H]1NC(=O)[C@@H]1C(F)(F)F

| conformer | shape | energy above the lowest (kcal/mol) |
| --- | --- | --- |
| 1 | C1-C2-C3-N4 -68°; C5-C7-C8-F9 -163° | 0.00 |
| 2 | C1-C2-C3-N4 -171°; C5-C7-C8-F9 -166° | 0.86 |
| 3 | C1-C2-C3-N4 45°; C5-C7-C8-F9 87° | 3.58 |